Cube of single atoms of F and Li, Li16F2, computed

Start (Å):
Li 1.69 0.07 -0.00
Li 3.32 0.02 -0.07
Li 3.49 1.41 0.06
Li 3.51 3.15 0.08
Li 2.32 3.47 -0.08
Li 0.55 3.55 0.01
Li -0.03 2.42 0.00
Li 0.04 0.09 2.62
Li 2.42 0.01 3.57
Li 3.59 0.50 3.47
Li 3.61 2.16 3.51
Li 3.19 3.49 3.36
Li 1.56 3.60 3.54
Li 0.06 3.34 3.43
Li 0.06 1.75 3.50
F 3.53 0.01 1.78
Li 3.49 3.51 1.78
F -0.04 3.51 1.76

Relaxed: Li16F2
Energy released: 3349 kJ/mol, ±2%

Relaxed positions (Å):
Li (1.08, -0.39, -0.20); Li (4.31, 0.17, -0.28); Li (5.08, 1.68, 1.79); Li (5.01, 3.42, -0.65); Li (2.25, 2.19, -0.54); Li (0.12, 4.08, 1.03); Li (-1.13, 1.75, 0.44); Li (-0.39, -0.45, 2.57); Li (1.30, 1.62, 2.10); Li (3.33, -0.34, 2.23); Li (3.29, 2.22, 4.16); Li (4.99, 4.51, 3.60); Li (1.47, 4.34, 4.08); Li (-1.36, 2.75, 2.92); Li (0.49, 1.46, 4.79); F (4.86, -0.05, 1.38); Li (3.12, 3.79, 1.65); F (-1.46, 3.31, 1.23)

Heated to 2200 K, 1.5 ps at each temperature: Li15F2 and Li

* * *

Spring of single atoms of H and Li, H12Li12

Start (Å):
Li (2.03, 1.61, 0.37); H (0.73, 2.52, 0.65); Li (-0.81, 2.41, 1.07); H (-2.19, 1.48, 1.41); Li (-2.49, -0.23, 1.76); H (-1.86, -1.73, 2.10); Li (-0.49, -2.54, 2.55); H (1.06, -2.36, 2.80); Li (2.39, -1.08, 3.16); H (2.60, 0.55, 3.44); Li (1.85, 1.87, 3.88); H (0.24, 2.49, 4.21); Li (-1.34, 2.25, 4.55); H (-2.35, 0.96, 4.93); Li (-2.47, -0.59, 5.23); H (-1.59, -2.06, 5.65); Li (-0.02, -2.64, 6.07); H (1.60, -2.14, 6.32); Li (2.43, -0.79, 6.63); H (2.41, 0.98, 7.07); Li (1.48, 2.16, 7.46); H (-0.29, 2.58, 7.77); Li (-1.71, 1.97, 8.02); H (-2.54, 0.58, 8.48)

Relaxed: H12Li12
Energy released: 155 kcal/mol, ±2%

Heated to 2200 K, 1.5 ps at each temperature: H3Li4, H3Li3, H2Li2, H2Li and 2 HLi

* * *

Tree of single atoms of H, O and S, H2S5O4

Start (Å):
O (0.07, 0.03, -0.09); O (0.00, 1.44, -0.04); S (-0.03, 2.60, 0.08); O (-0.05, 3.96, -0.13); H (0.08, 6.62, -0.01); S (-2.86, 2.82, 0.04); O (-1.46, 2.31, -0.01); S (1.39, 2.37, 0.04); S (2.87, 2.88, 0.18); H (-1.83, 5.32, 0.01); S (1.88, 5.27, 0.00)

Relaxed: HS2O2, HS3 and O2 (oxygen)
Energy released: 38.3 eV, ±2%

Relaxed positions (Å):
O (-0.52, -0.82, -0.81); O (-0.04, -0.28, 0.16); S (-0.75, 3.13, 0.03); O (-0.33, 4.53, -0.03); H (1.59, 5.33, -0.66); S (-3.26, 4.00, 1.00); O (-2.38, 3.07, -0.09); S (2.55, 2.21, 0.18); S (3.27, 3.94, 0.67); H (-2.99, 5.19, 0.45); S (2.92, 5.33, -0.83)

Heated to 2200 K, 1.5 ps at each temperature: HS3, SO2 (sulfur dioxide), O2 and HS